Enthalpies of homolysis of CC(C)c1ccc2nc(C(N)=O)[nH]c2c1, calculated (isolated molecules, 298.15 K, machine-learned potential, ±3 kJ/mol):

| bond | radicals formed | enthalpy of homolysis (kJ/mol) |
| --- | --- | --- |
| C-C | [CH3] (methyl radical) + C[CH]c1ccc2nc(C(N)=O)[nH]c2c1 | 317.1 |
| C-H | C[C](C)c1ccc2nc(C(N)=O)[nH]c2c1 + [H] (hydrogen atom) | 362.0 |
| C-C | C[CH]C (isopropyl radical) + NC(=O)c1nc2cc[c]cc2[nH]1 | 423.4 |
| C-H | [CH2]C(C)c1ccc2nc(C(N)=O)[nH]c2c1 + [H] (hydrogen atom) | 425.0 |
| N-H | CC(C)c1ccc2c(c1)[N]C(C(N)=O)=N2 + [H] (hydrogen atom) | 439.5 |
| C-N | CC(C)c1ccc2nc([C]=O)[nH]c2c1 + [NH2] (amino radical) | 444.9 |
| C-C | CC(C)c1ccc2n[c][nH]c2c1 + N[C]=O | 461.8 |
| C-H | CC(C)c1[c]cc2nc(C(N)=O)[nH]c2c1 + [H] (hydrogen atom) | 470.3 |
| C-H | CC(C)c1[c]c2[nH]c(C(N)=O)nc2cc1 + [H] (hydrogen atom) | 475.0 |
| C-H | CC(C)c1c[c]c2nc(C(N)=O)[nH]c2c1 + [H] (hydrogen atom) | 478.4 |
| N-H | CC(C)c1ccc2nc(C([NH])=O)[nH]c2c1 + [H] (hydrogen atom) | 486.0 |